## Computed bond dissociation enthalpy by substituent (isolated molecules, 298.15 K, ±1.8 kJ/mol)

substituent: molecule | product | bond dissociation enthalpy (kJ/mol)
dimethylamino: CN(C)c1cocc1Cl | CN(C)c1[c]occ1Cl + [H] | 493.9
amino: Nc1cocc1Cl | Nc1[c]occ1Cl + [H] | 498.3
benzyl: Clc1cocc1Cc1ccccc1 | Clc1co[c]c1Cc1ccccc1 + [H] | 499.2
tert-butyl: CC(C)(C)c1cocc1Cl | CC(C)(C)c1[c]occ1Cl + [H] | 499.7
ethyl: CCc1cocc1Cl | CCc1[c]occ1Cl + [H] | 501.1
cyclopropyl: Clc1cocc1C1CC1 | Clc1co[c]c1C1CC1 + [H] | 501.5
isopropyl: CC(C)c1cocc1Cl | CC(C)c1[c]occ1Cl + [H] | 501.6
aminomethyl: NCc1cocc1Cl | NCc1[c]occ1Cl + [H] | 501.8
methyl: Cc1cocc1Cl | Cc1[c]occ1Cl + [H] | 501.8
vinyl: C=Cc1cocc1Cl | C=Cc1[c]occ1Cl + [H] | 501.8
H: Clc1ccoc1 | Clc1c[c]oc1 + [H] | 501.9
phenyl: Clc1cocc1-c1ccccc1 | Clc1co[c]c1-c1ccccc1 + [H] | 502.2
acetyl: CC(=O)c1cocc1Cl | CC(=O)c1[c]occ1Cl + [H] | 502.4
hydroxymethyl: OCc1cocc1Cl | OCc1[c]occ1Cl + [H] | 502.9
formyl: O=Cc1cocc1Cl | O=Cc1[c]occ1Cl + [H] | 504.4
methylthio: CSc1cocc1Cl | CSc1[c]occ1Cl + [H] | 504.9
methoxycarbonyl: COC(=O)c1cocc1Cl | COC(=O)c1[c]occ1Cl + [H] | 505.1
methoxy: COc1cocc1Cl | COc1[c]occ1Cl + [H] | 505.2
ethynyl: C#Cc1cocc1Cl | C#Cc1[c]occ1Cl + [H] | 505.2
carboxy: O=C(O)c1cocc1Cl | O=C(O)c1[c]occ1Cl + [H] | 505.7
acetoxy: CC(=O)Oc1cocc1Cl | CC(=O)Oc1[c]occ1Cl + [H] | 507.1
cyano: N#Cc1cocc1Cl | N#Cc1[c]occ1Cl + [H] | 507.5
trifluoromethyl: FC(F)(F)c1cocc1Cl | FC(F)(F)c1[c]occ1Cl + [H] | 507.9
bromo: Clc1cocc1Br | Clc1co[c]c1Br + [H] | 508.5
chloro: Clc1cocc1Cl | Clc1[c]occ1Cl + [H] | 508.8
carbamoyl: NC(=O)c1cocc1Cl | NC(=O)c1[c]occ1Cl + [H] | 509.3
hydroxy: Oc1cocc1Cl | Oc1[c]occ1Cl + [H] | 509.6
acetamido: CC(=O)Nc1cocc1Cl | CC(=O)Nc1[c]occ1Cl + [H] | 510.1
fluoro: Fc1cocc1Cl | Fc1[c]occ1Cl + [H] | 510.1
methylsulfonyl: CS(=O)(=O)c1cocc1Cl | CS(=O)(=O)c1[c]occ1Cl + [H] | 511.5
nitro: O=[N+]([O-])c1cocc1Cl | O=[N+]([O-])c1[c]occ1Cl + [H] | 512.0

acetoxy: COC(S)(COC(C)=O)OC | C[O] + CO[C](S)COC(C)=O | 349.1
dimethylphosphino: COC(S)(CP(C)C)OC | C[O] + CO[C](S)CP(C)C | 351.2
4-fluorophenyl: COC(S)(Cc1ccc(F)cc1)OC | C[O] + CO[C](S)Cc1ccc(F)cc1 | 354.6
vinyl: C=CCC(S)(OC)OC | C=CC[C](S)OC + C[O] | 355.0
acetamido: COC(S)(CNC(C)=O)OC | C[O] + CO[C](S)CNC(C)=O | 355.5
H: COC(C)(S)OC | C[O] + CO[C](C)S | 356.7

4-cyanophenyl: N#Cc1ccc(C(N)CCN)cc1 | N#Cc1ccc([CH]CCN)cc1 + [NH2] | 311.8
acetyl: CC(=O)C(N)CCN | CC(=O)[CH]CCN + [NH2] | 326.8
carbamoyl: NCCC(N)C(N)=O | NCC[CH]C(N)=O + [NH2] | 350.0
2-oxopropyl: CC(=O)CC(N)CCN | CC(=O)C[CH]CCN + [NH2] | 358.8
H: NCCCN | [NH2] + [CH2]CCN | 359.4
chloromethyl: NCCC(N)CCl | NCC[CH]CCl + [NH2] | 359.8
hydroxymethyl: NCCC(N)CO | NCC[CH]CO + [NH2] | 362.8
fluoromethyl: NCCC(N)CF | NCC[CH]CF + [NH2] | 364.3
cyanomethyl: N#CCC(N)CCN | N#CC[CH]CCN + [NH2] | 365.5
methoxymethyl: COCC(N)CCN | COC[CH]CCN + [NH2] | 366.5
methoxy: COC(N)CCN | CO[CH]CCN + [NH2] | 366.6
phenoxy: NCCC(N)Oc1ccccc1 | NCC[CH]Oc1ccccc1 + [NH2] | 373.0
acetoxy: CC(=O)OC(N)CCN | CC(=O)O[CH]CCN + [NH2] | 384.1